Calculated conformers (gas phase, atoms numbered as in the SMILES, hydrogens last, ±0.1 kcal/mol):

C=C/C=C\C=N\C(F)(F)F

conformer	shape	relative energy (kcal/mol)
1	C1-C2-C3-C4 -180°; C3-C4-C5-N6 -180°; C5-N6-C7-F8 -60°	0.00
2	C1-C2-C3-C4 180°; C3-C4-C5-N6 0°; C5-N6-C7-F8 121°	0.87
3	C1-C2-C3-C4 44°; C3-C4-C5-N6 -172°; C5-N6-C7-F8 0°	1.78

C=C/C=C/C=N/C=C

conformer	shape	relative energy (kcal/mol)
1	C1-C2-C3-C4 180°; C3-C4-C5-N6 -180°; C5-N6-C7-C8 -180°	0.00
2	C1-C2-C3-C4 -180°; C3-C4-C5-N6 1°; C5-N6-C7-C8 180°	2.29
3	C1-C2-C3-C4 -26°; C3-C4-C5-N6 -179°; C5-N6-C7-C8 180°	3.06
4	C1-C2-C3-C4 30°; C3-C4-C5-N6 2°; C5-N6-C7-C8 180°	5.52

C=C/C=C\C=N/C=C

conformer	shape	relative energy (kcal/mol)
1	C1-C2-C3-C4 -179°; C3-C4-C5-N6 179°; C5-N6-C7-C8 179°	0.00
2	C1-C2-C3-C4 179°; C3-C4-C5-N6 -56°; C5-N6-C7-C8 170°	1.82
3	C1-C2-C3-C4 -39°; C3-C4-C5-N6 165°; C5-N6-C7-C8 169°	2.58

C=C/C=C/C=N/C=O

conformer	shape	relative energy (kcal/mol)
1	C1-C2-C3-C4 180°; C3-C4-C5-N6 -180°; C5-N6-C7-O8 44°	0.00
2	C1-C2-C3-C4 26°; C3-C4-C5-N6 -179°; C5-N6-C7-O8 44°	3.02
3	C1-C2-C3-C4 -180°; C3-C4-C5-N6 0°; C5-N6-C7-O8 -179°	3.04
4	C1-C2-C3-C4 29°; C3-C4-C5-N6 1°; C5-N6-C7-O8 179°	6.27

C=C/C=C/C=N\C=O

conformer	shape	relative energy (kcal/mol)
1	C1-C2-C3-C4 178°; C3-C4-C5-N6 -179°; C5-N6-C7-O8 -66°	0.00
2	C1-C2-C3-C4 28°; C3-C4-C5-N6 -179°; C5-N6-C7-O8 -66°	2.85
3	C1-C2-C3-C4 179°; C3-C4-C5-N6 -27°; C5-N6-C7-O8 98°	2.97
4	C1-C2-C3-C4 32°; C3-C4-C5-N6 27°; C5-N6-C7-O8 -98°	6.14

C=C/C=C\C=N/C=O

conformer	shape	relative energy (kcal/mol)
1	C1-C2-C3-C4 -180°; C3-C4-C5-N6 -179°; C5-N6-C7-O8 -72°	0.00
2	C1-C2-C3-C4 43°; C3-C4-C5-N6 -173°; C5-N6-C7-O8 67°	2.70
3	C1-C2-C3-C4 179°; C3-C4-C5-N6 53°; C5-N6-C7-O8 -115°	3.40